Isomers (calculated, gas phase, 298.15 K):

**C6H15NO2SSi (±0.009 eV)**

| isomer | relative enthalpy (eV) |
| --- | --- |
| C[Si](C)(C)C/N=C/S(C)(=O)=O | 0.000 |
| C[Si](C)(C)C/N=C\S(C)(=O)=O | 0.135 |

**C7H13NOSi (±0.009 eV)**

| isomer | relative enthalpy (eV) |
| --- | --- |
| C[Si](C)(C)/C=C/[C@H](O)C#N | 0.000 |
| C[Si](C)(C)/C=C\[C@H](O)C#N | 0.137 |

**C13H21NO2S (±0.03 eV)**

| isomer | relative enthalpy (eV) |
| --- | --- |
| CCc1cccc(S(=O)(=O)NCC(C)(C)C)c1 | 0.000 |
| CC(C)CNS(=O)(=O)c1cccc(C(C)C)c1 | 0.074 |
| CCCNS(=O)(=O)c1cccc(C(C)(C)C)c1 | 0.096 |
| CCC(=O)N[C@H]1CC[C@@H]2C[C@H]3CSCO[C@@]23C1 | 0.335 |